Conformers (calculated, gas phase, atoms numbered as in the SMILES, hydrogens last, machine-learned potential, ±0.1 kcal/mol)

**CC(C)(C)C/C=C/c1cccc(C(C)(C)C)c1**

conformer: shape | energy above the lowest (kcal/mol)
1: C1-C2-C5-C6 -176°; C2-C5-C6-C7 -106°; C6-C7-C8-C9 -162°; C11-C12-C13-C14 -60° | 0.00
2: C1-C2-C5-C6 -55°; C2-C5-C6-C7 -110°; C6-C7-C8-C9 18°; C11-C12-C13-C14 0° | 0.02
3: C1-C2-C5-C6 -58°; C2-C5-C6-C7 -111°; C6-C7-C8-C9 7°; C11-C12-C13-C14 -179° | 0.02
4: C1-C2-C5-C6 60°; C2-C5-C6-C7 -118°; C6-C7-C8-C9 157°; C11-C12-C13-C14 -59° | 0.04
5: C1-C2-C5-C6 -60°; C2-C5-C6-C7 119°; C6-C7-C8-C9 23°; C11-C12-C13-C14 -179° | 0.19

**CC(C)(C)C/C=C\c1cccc(C2CC2)c1**

1: C1-C2-C5-C6 -177°; C2-C5-C6-C7 -111°; C6-C7-C8-C9 131°; C11-C12-C13-C14 -144° | 0.00
2: C1-C2-C5-C6 179°; C2-C5-C6-C7 -122°; C6-C7-C8-C9 135°; C11-C12-C13-C14 35° | 0.16
3: C1-C2-C5-C6 -64°; C2-C5-C6-C7 107°; C6-C7-C8-C9 -128°; C11-C12-C13-C14 35° | 0.19
4: C1-C2-C5-C6 -64°; C2-C5-C6-C7 105°; C6-C7-C8-C9 56°; C11-C12-C13-C14 34° | 0.25
5: C1-C2-C5-C6 -59°; C2-C5-C6-C7 -113°; C6-C7-C8-C9 131°; C11-C12-C13-C14 -53° | 1.02

**CC(C)(C)C/C=C/c1cccc(S(C)(=O)=O)c1**

1: C1-C2-C5-C6 62°; C2-C5-C6-C7 -113°; C6-C7-C8-C9 177°; C11-C12-S13-C14 -87° | 0.00
2: C1-C2-C5-C6 -62°; C2-C5-C6-C7 113°; C6-C7-C8-C9 -174°; C11-C12-S13-C14 -91° | 0.05
3: C1-C2-C5-C6 -176°; C2-C5-C6-C7 -110°; C6-C7-C8-C9 -169°; C11-C12-S13-C14 88° | 0.11
4: C1-C2-C5-C6 64°; C2-C5-C6-C7 -112°; C6-C7-C8-C9 18°; C11-C12-S13-C14 -90° | 0.21
5: C1-C2-C5-C6 -180°; C2-C5-C6-C7 -114°; C6-C7-C8-C9 -6°; C11-C12-S13-C14 -89° | 0.23

**CC(C)(C)C/C=C\c1cccc(S(C)(=O)=O)c1**

1: C1-C2-C5-C6 57°; C2-C5-C6-C7 123°; C6-C7-C8-C9 136°; C11-C12-S13-C14 91° | 0.00
2: C1-C2-C5-C6 -64°; C2-C5-C6-C7 -139°; C6-C7-C8-C9 145°; C11-C12-S13-C14 -91° | 0.74
3: C1-C2-C5-C6 -64°; C2-C5-C6-C7 -132°; C6-C7-C8-C9 140°; C11-C12-S13-C14 -90° | 0.75
4: C1-C2-C5-C6 -177°; C2-C5-C6-C7 -106°; C6-C7-C8-C9 -54°; C11-C12-S13-C14 -90° | 0.93
5: C1-C2-C5-C6 -175°; C2-C5-C6-C7 -124°; C6-C7-C8-C9 47°; C11-C12-S13-C14 -90° | 1.15